Vibrations, computed (gas phase, harmonic)

**Nc1onnc1OCc1cnc2nc(OC(F)(F)F)cnc2c1Cl, C11H6ClF3N6O3**

Frequencies (harmonic, cm-1): 19, 26, 36, 40, 56, 84, 91, 101, 113, 166, 178, 216, 254, 256, 279, 290, 318, 328, 344, 386, 425, 442, 453, 458, 467, 525, 541, 555, 563, 569, 591, 603, 626, 648, 653, 667, 678, 712, 722, 733, 764, 778, 815, 839, 914, 934, 951, 968, 971, 1016, 1021, 1045, 1072, 1091, 1198, 1215, 1226, 1240, 1271, 1274, 1290, 1300, 1324, 1341, 1350, 1387, 1403, 1430, 1433, 1486, 1492, 1509, 1515, 1596, 1625, 1637, 1652, 1702, 3061, 3136, 3160, 3194, 3563, 3676
Zero-point energy: 117.3 kcal/mol
Entropy at 298.15 K (vibrations below 60 cm^-1 counted as 60): 610.5 J/(mol K)
Rotational constants (GHz): 0.430, 0.118, 0.106

**Nc1sc(CC=O)nc1/C=N/O, C6H7N3O2S**

Frequencies (harmonic, cm-1): 21, 47, 94, 121, 145, 149, 214, 264, 333, 338, 356, 374, 380, 411, 440, 469, 548, 600, 617, 660, 690, 710, 757, 848, 970, 976, 997, 1019, 1062, 1144, 1237, 1247, 1268, 1295, 1311, 1373, 1410, 1456, 1476, 1554, 1562, 1647, 1665, 1782, 2946, 3059, 3132, 3148, 3511, 3667, 3843
Zero-point energy: 84.8 kcal/mol
Entropy at 298.15 K (vibrations below 60 cm^-1 counted as 60): 458.2 J/(mol K)
Rotational constants (GHz): 1.796, 0.407, 0.351

**Nc1scc2c1[C@@H](C#CC(F)F)CN[C@H](C(=O)O)C2, C12H12F2N2O2S**

Frequencies (harmonic, cm-1): 3, 31, 37, 46, 54, 85, 96, 127, 136, 157, 219, 230, 260, 268, 316, 326, 349, 361, 377, 414, 449, 484, 513, 521, 544, 558, 576, 584, 591, 642, 676, 715, 732, 739, 756, 773, 784, 816, 866, 892, 912, 915, 938, 1010, 1022, 1078, 1087, 1098, 1125, 1145, 1176, 1192, 1194, 1220, 1239, 1245, 1272, 1280, 1294, 1329, 1357, 1376, 1380, 1393, 1412, 1426, 1454, 1478, 1492, 1528, 1535, 1617, 1662, 1828, 2313, 3040, 3051, 3052, 3064, 3106, 3109, 3134, 3240, 3521, 3538, 3606, 3772
Zero-point energy: 146.3 kcal/mol
Entropy at 298.15 K (vibrations below 60 cm^-1 counted as 60): 578.8 J/(mol K)
Rotational constants (GHz): 0.418, 0.248, 0.193

**Nc1sccc1C(F)(F)F, C5H4F3NS**

Frequencies (harmonic, cm-1): 20, 118, 188, 226, 255, 310, 347, 401, 428, 502, 545, 566, 591, 631, 648, 725, 730, 740, 834, 877, 896, 1092, 1112, 1153, 1177, 1235, 1296, 1341, 1447, 1530, 1615, 1666, 3230, 3266, 3574, 3678
Zero-point energy: 55.7 kcal/mol
Entropy at 298.15 K (vibrations below 60 cm^-1 counted as 60): 391.5 J/(mol K)
Rotational constants (GHz): 2.107, 0.881, 0.696

**Nc1scnc1NC(=O)c1ccccc1, C10H9N3OS**

Frequencies (harmonic, cm-1): 39, 42, 64, 125, 169, 178, 241, 277, 315, 342, 350, 410, 412, 424, 489, 526, 558, 565, 625, 654, 670, 699, 705, 723, 734, 767, 791, 810, 864, 870, 903, 947, 974, 996, 1014, 1018, 1049, 1102, 1141, 1176, 1200, 1201, 1282, 1292, 1313, 1330, 1353, 1388, 1476, 1482, 1527, 1563, 1621, 1631, 1642, 1653, 1720, 3180, 3188, 3198, 3208, 3215, 3240, 3440, 3627, 3628
Zero-point energy: 113.4 kcal/mol
Entropy at 298.15 K (vibrations below 60 cm^-1 counted as 60): 469.1 J/(mol K)
Rotational constants (GHz): 1.729, 0.249, 0.230

**Nc1snc2c1[C@@H](CCc1ccccc1)[C@@H](N)C2, C14H17N3S**

Frequencies (harmonic, cm-1): 25, 48, 59, 87, 98, 154, 184, 191, 206, 243, 246, 279, 301, 314, 351, 406, 414, 439, 449, 470, 477, 542, 552, 578, 607, 627, 636, 670, 704, 711, 719, 740, 774, 794, 798, 853, 865, 872, 907, 937, 955, 992, 998, 1005, 1008, 1020, 1042, 1053, 1068, 1096, 1112, 1135, 1156, 1172, 1191, 1203, 1207, 1223, 1239, 1249, 1276, 1289, 1313, 1320, 1352, 1358, 1379, 1392, 1398, 1404, 1432, 1481, 1484, 1492, 1496, 1523, 1534, 1630, 1633, 1652, 1658, 1666, 2972, 3026, 3035, 3044, 3052, 3069, 3098, 3112, 3170, 3177, 3188, 3194, 3207, 3494, 3537, 3578, 3647
Zero-point energy: 183.3 kcal/mol
Entropy at 298.15 K (vibrations below 60 cm^-1 counted as 60): 532.2 J/(mol K)
Rotational constants (GHz): 0.612, 0.270, 0.204